## Vibrations (computed, gas phase, harmonic)

### C=C/C=C(\CC)C(=O)c1ccco1, C11H12O2

Frequencies (harmonic, cm-1): 38, 50, 79, 92, 126, 169, 179, 215, 221, 258, 315, 346, 391, 411, 505, 570, 608, 650, 679, 705, 763, 770, 817, 847, 855, 899, 902, 927, 940, 944, 973, 1019, 1025, 1033, 1088, 1101, 1114, 1164, 1189, 1236, 1260, 1295, 1317, 1325, 1348, 1400, 1411, 1423, 1460, 1495, 1504, 1513, 1517, 1611, 1632, 1679, 1683, 3039, 3060, 3102, 3117, 3132, 3148, 3180, 3194, 3245, 3263, 3278, 3290
Zero-point energy: 533.1 kJ/mol
Entropy at 298.15 K (vibrations below 60 cm^-1 counted as 60): 470.4 J/(mol K)
Rotational constants (GHz): 1.172, 0.556, 0.394

### C=C/C=C(/CC=C)C(=O)CC(=O)O, C10H12O3

Frequencies (harmonic, cm-1): 25, 54, 58, 82, 98, 110, 149, 177, 203, 256, 292, 316, 371, 400, 413, 449, 515, 543, 585, 640, 665, 689, 725, 856, 860, 888, 912, 926, 942, 950, 952, 968, 988, 1025, 1027, 1090, 1124, 1156, 1215, 1231, 1258, 1280, 1314, 1323, 1326, 1346, 1395, 1428, 1458, 1461, 1471, 1484, 1625, 1671, 1690, 1716, 1836, 3041, 3049, 3087, 3112, 3132, 3140, 3148, 3154, 3220, 3238, 3248, 3458
Zero-point energy: 526.6 kJ/mol
Entropy at 298.15 K (vibrations below 60 cm^-1 counted as 60): 492.5 J/(mol K)
Rotational constants (GHz): 0.870, 0.547, 0.369

### C=C/C=C(\CC=C)C(=O)CC(=O)O, C10H12O3

Frequencies (harmonic, cm-1): 15, 38, 56, 70, 91, 105, 118, 171, 224, 236, 295, 318, 396, 409, 417, 458, 490, 535, 624, 643, 680, 694, 717, 851, 872, 888, 911, 932, 936, 944, 954, 977, 988, 1015, 1017, 1027, 1133, 1173, 1231, 1241, 1270, 1286, 1311, 1322, 1330, 1350, 1410, 1433, 1457, 1462, 1476, 1487, 1633, 1679, 1690, 1693, 1833, 3062, 3069, 3113, 3116, 3142, 3150, 3165, 3172, 3196, 3237, 3249, 3438
Zero-point energy: 527.1 kJ/mol
Entropy at 298.15 K (vibrations below 60 cm^-1 counted as 60): 496.4 J/(mol K)
Rotational constants (GHz): 1.107, 0.436, 0.330

### C=C/C=C(\CC=C)C(=O)CC=C, C11H14O

Frequencies (harmonic, cm-1): 25, 43, 51, 81, 96, 113, 149, 172, 213, 236, 312, 379, 390, 408, 425, 454, 549, 579, 584, 663, 682, 774, 806, 901, 914, 925, 935, 936, 942, 947, 960, 996, 1017, 1019, 1025, 1038, 1092, 1115, 1186, 1224, 1249, 1291, 1306, 1322, 1324, 1326, 1347, 1404, 1450, 1455, 1462, 1481, 1490, 1634, 1682, 1688, 1690, 1718, 3043, 3064, 3092, 3118, 3140, 3145, 3147, 3156, 3160, 3180, 3188, 3236, 3239, 3246
Zero-point energy: 573.2 kJ/mol
Entropy at 298.15 K (vibrations below 60 cm^-1 counted as 60): 484.1 J/(mol K)
Rotational constants (GHz): 0.951, 0.762, 0.553

### C=C/C=C(/CC=C)C(=O)S, C8H10OS

Frequencies (harmonic, cm-1): 35, 57, 98, 118, 133, 182, 235, 256, 307, 351, 374, 424, 462, 501, 563, 573, 638, 693, 759, 866, 913, 928, 937, 946, 951, 984, 1020, 1029, 1035, 1084, 1162, 1207, 1252, 1321, 1326, 1358, 1372, 1455, 1459, 1484, 1632, 1680, 1690, 1730, 2714, 3026, 3064, 3134, 3146, 3147, 3160, 3217, 3241, 3246
Zero-point energy: 410.8 kJ/mol
Entropy at 298.15 K (vibrations below 60 cm^-1 counted as 60): 439.7 J/(mol K)
Rotational constants (GHz): 1.407, 0.828, 0.628

### C=C/C=C(\CC=C)C(=O)SC, C9H12OS

Frequencies (harmonic, cm-1): 25, 41, 72, 104, 112, 123, 129, 159, 215, 237, 296, 339, 395, 396, 458, 538, 560, 572, 683, 711, 741, 759, 876, 929, 938, 944, 947, 973, 983, 998, 1000, 1017, 1022, 1090, 1151, 1224, 1272, 1323, 1325, 1339, 1355, 1393, 1451, 1462, 1467, 1479, 1485, 1637, 1688, 1690, 1707, 3050, 3065, 3088, 3146, 3148, 3151, 3158, 3164, 3168, 3184, 3240, 3247
Zero-point energy: 488.3 kJ/mol
Entropy at 298.15 K (vibrations below 60 cm^-1 counted as 60): 477.3 J/(mol K)
Rotational constants (GHz): 1.178, 0.664, 0.499